**Computed reaction thermochemistry (gas phase, 298.15 K, machine-learned potential, ±0.8 kcal/mol)**

reaction: reaction enthalpy (kcal/mol)
SC1CCC(Br)C1 + Cl = SC1CCC(Cl)C1 + Br: 1.9
SC1CCC(Br)C1 = SC1CC=CC1 + Br: 16.0
O=CC(=NO)c1nc(O)cc([N+](=O)[O-])n1 + C = Cc1nc(O)cc([N+](=O)[O-])n1 + O=CC=NO: -0.4
O=CC(=NO)c1nc(O)cc([N+](=O)[O-])n1 + ClCl = O=CC(=NO)c1nc(O)c(Cl)c([N+](=O)[O-])n1 + Cl: -20.5
COC(=O)CCC(CC(C)C)OC(C)=O + C = CC(=O)OC(C)CC(C)C + CCC(=O)OC: 2.1
COC(=O)CCC(CC(C)C)OC(C)=O + ClCl = COC(=O)CCC(CC(C)(C)Cl)OC(C)=O + Cl: -33.8
CN(C)c1ccc2c(F)c[nH]c2c1 + O[N+](=O)[O-] = CN(C)c1cc2[nH]cc(F)c2cc1[N+](=O)[O-] + O: -25.8
CN(C)c1ccc2c(F)c[nH]c2c1 + ClCl = CN(C)c1cc(Cl)c2c(F)c[nH]c2c1 + Cl: -28.6
COCCN(C)N=O + C = CCOC + CN(C)N=O: 4.6
COCCN(C)N=O + ClCl = CN(CCOCCl)N=O + Cl: -30.6
CSCC(=O)c1cccc(O)c1 + C = CC(=O)c1cccc(O)c1 + CSC: 2.6
CSCC(=O)c1cccc(O)c1 + ClCl = CSCC(=O)c1cccc(O)c1Cl + Cl: -26.4